Computed bond lengths and angles (isolated molecules, atoms numbered as in the SMILES, hydrogens last)

C#C[C@@H](CO)COc1c(Br)c(/C=N/O)c(Br)c(CC)c1S(N)(=O)=O

{"bond": "C1#C2", "length_angstrom": 1.205}
{"bond": "C2-C3", "length_angstrom": 1.462}
{"bond": "C3-C4", "length_angstrom": 1.532}
{"bond": "C4-O5", "length_angstrom": 1.427}
{"bond": "C3-C6", "length_angstrom": 1.523}
{"bond": "C6-O7", "length_angstrom": 1.444}
{"bond": "O7-C8", "length_angstrom": 1.365}
{"bond": "C8:C9", "length_angstrom": 1.391}
{"bond": "C9-Br10", "length_angstrom": 1.881}
{"bond": "C9:C11", "length_angstrom": 1.395}
{"bond": "C11-C12", "length_angstrom": 1.477}
{"bond": "C12=N13", "length_angstrom": 1.273}
{"bond": "N13-O14", "length_angstrom": 1.393}
{"bond": "C11:C15", "length_angstrom": 1.396}
{"bond": "C15-Br16", "length_angstrom": 1.897}
{"bond": "C15:C17", "length_angstrom": 1.404}
{"bond": "C17-C18", "length_angstrom": 1.508}
{"bond": "C18-C19", "length_angstrom": 1.528}
{"bond": "C17:C20", "length_angstrom": 1.405}
{"bond": "C20-S21", "length_angstrom": 1.797}
{"bond": "S21-N22", "length_angstrom": 1.621}
{"bond": "S21=O23", "length_angstrom": 1.428}
{"bond": "S21=O24", "length_angstrom": 1.426}
{"bond": "C20:C8", "length_angstrom": 1.402}

{"angle": "C1-C2-C3", "value_degrees": 178.2}
{"angle": "C2-C3-C4", "value_degrees": 110.3}
{"angle": "C2-C3-C6", "value_degrees": 108.2}
{"angle": "C4-C3-C6", "value_degrees": 112.4}
{"angle": "C3-C4-O5", "value_degrees": 112.3}
{"angle": "C3-C6-O7", "value_degrees": 107.1}
{"angle": "C6-O7-C8", "value_degrees": 114.1}
{"angle": "O7-C8-C9", "value_degrees": 119.8}
{"angle": "O7-C8-C20", "value_degrees": 119.8}
{"angle": "C9-C8-C20", "value_degrees": 120.4}
{"angle": "C8-C9-Br10", "value_degrees": 118.4}
{"angle": "C8-C9-C11", "value_degrees": 120.3}
{"angle": "Br10-C9-C11", "value_degrees": 121.3}
{"angle": "C9-C11-C12", "value_degrees": 122.2}

C#C[C@@H](CO)COc1c(Br)c(/C=N\O)c(Br)c(CC)c1S(N)(=O)=O

{"bond": "C1#C2", "length_angstrom": 1.206}
{"bond": "C2-C3", "length_angstrom": 1.462}
{"bond": "C3-C4", "length_angstrom": 1.532}
{"bond": "C4-O5", "length_angstrom": 1.413}
{"bond": "C3-C6", "length_angstrom": 1.519}
{"bond": "C6-O7", "length_angstrom": 1.441}
{"bond": "O7-C8", "length_angstrom": 1.362}
{"bond": "C8:C9", "length_angstrom": 1.389}
{"bond": "C9-Br10", "length_angstrom": 1.881}
{"bond": "C9:C11", "length_angstrom": 1.392}
{"bond": "C11-C12", "length_angstrom": 1.484}
{"bond": "C12=N13", "length_angstrom": 1.275}
{"bond": "N13-O14", "length_angstrom": 1.394}
{"bond": "C11:C15", "length_angstrom": 1.394}
{"bond": "C15-Br16", "length_angstrom": 1.892}
{"bond": "C15:C17", "length_angstrom": 1.404}
{"bond": "C17-C18", "length_angstrom": 1.507}
{"bond": "C18-C19", "length_angstrom": 1.528}
{"bond": "C17:C20", "length_angstrom": 1.403}
{"bond": "C20-S21", "length_angstrom": 1.788}
{"bond": "S21-N22", "length_angstrom": 1.629}
{"bond": "S21=O23", "length_angstrom": 1.431}
{"bond": "S21=O24", "length_angstrom": 1.426}
{"bond": "C20:C8", "length_angstrom": 1.402}

{"angle": "C1-C2-C3", "value_degrees": 178.9}
{"angle": "C2-C3-C4", "value_degrees": 110.3}
{"angle": "C2-C3-C6", "value_degrees": 111.7}
{"angle": "C4-C3-C6", "value_degrees": 110.1}
{"angle": "C3-C4-O5", "value_degrees": 112.0}
{"angle": "C3-C6-O7", "value_degrees": 107.6}
{"angle": "C6-O7-C8", "value_degrees": 114.8}
{"angle": "O7-C8-C9", "value_degrees": 121.3}
{"angle": "O7-C8-C20", "value_degrees": 119.2}
{"angle": "C9-C8-C20", "value_degrees": 119.4}
{"angle": "C8-C9-Br10", "value_degrees": 119.5}
{"angle": "C8-C9-C11", "value_degrees": 120.7}
{"angle": "Br10-C9-C11", "value_degrees": 119.7}
{"angle": "C9-C11-C12", "value_degrees": 119.7}